Enthalpies of homolysis of C#CC=CCC(C)=O (computed, isolated molecules, 298.15 K, machine-learned potential, ±0.5 kcal/mol):

| bond | radicals formed | enthalpy of homolysis (kcal/mol) |
| --- | --- | --- |
| C-C | [C]#C + [CH]=CCC(C)=O | 139.1 |
| C-C | [CH]=CC#C + [CH2]C(C)=O | 98.0 |
| C-C | C#CC=C[CH2] + C[C]=O (acetyl radical) | 65.1 |
| C-C | C#CC=CC[C]=O + [CH3] (methyl radical) | 84.8 |
| C-H | [C]#CC=CCC(C)=O + [H] (hydrogen atom) | 130.1 |
| C-H | C#C[C]=CCC(C)=O + [H] (hydrogen atom) | 102.7 |
| C-H | C#CC=[C]CC(C)=O + [H] (hydrogen atom) | 110.8 |
| C-H | C#CC=C[CH]C(C)=O + [H] (hydrogen atom) | 78.4 |
| C-H | C#CC=CCC([CH2])=O + [H] (hydrogen atom) | 96.0 |